Electron affinities of radicals (calculated, gas phase, 298.15 K, ±0.02 eV)

{"radical": "CP(C)CC(=O)C(=O)[CH]C1CC1", "anion": "CP(C)CC(=O)C(=O)[CH-]C1CC1", "electron_affinity_ev": 2.334}
{"radical": "CP(C)[CH]C(=O)C(=O)CC1CC1", "anion": "CP(C)[CH-]C(=O)C(=O)CC1CC1", "electron_affinity_ev": 2.394}